## Conformers (calculated, gas phase, atoms numbered as in the SMILES, hydrogens last, ±0.4 kJ/mol)

### CC(=O)c1cc(Nc2ccncn2)ncn1

| conformer | shape | energy above the lowest (kJ/mol) |
| --- | --- | --- |
| 1 | C1-C2-C4-C5 -179°; C5-C6-N7-C8 180°; C6-N7-C8-C9 1° | 0.00 |
| 2 | C1-C2-C4-C5 -177°; C5-C6-N7-C8 0°; C6-N7-C8-C9 179° | 2.54 |

### CO/C(CCC(C)=O)=N/CC(F)F

| conformer | shape | energy above the lowest (kJ/mol) |
| --- | --- | --- |
| 1 | C1-O2-C3-C4 177°; O2-C3-C4-C5 -85°; C3-C4-C5-C6 180°; C4-C5-C6-C7 -175°; C3-N9-C10-C11 -117° | 0.00 |
| 2 | C1-O2-C3-C4 178°; O2-C3-C4-C5 -12°; C3-C4-C5-C6 -64°; C4-C5-C6-C7 158°; C3-N9-C10-C11 103° | 0.38 |
| 3 | C1-O2-C3-C4 -180°; O2-C3-C4-C5 61°; C3-C4-C5-C6 66°; C4-C5-C6-C7 -170°; C3-N9-C10-C11 125° | 0.82 |
| 4 | C1-O2-C3-C4 -178°; O2-C3-C4-C5 92°; C3-C4-C5-C6 106°; C4-C5-C6-C7 -167°; C3-N9-C10-C11 114° | 1.54 |
| 5 | C1-O2-C3-C4 178°; O2-C3-C4-C5 -12°; C3-C4-C5-C6 -65°; C4-C5-C6-C7 161°; C3-N9-C10-C11 -175° | 2.97 |

### CO/C(CCC(C)=O)=N\CC(F)F

| conformer | shape | energy above the lowest (kJ/mol) |
| --- | --- | --- |
| 1 | C1-O2-C3-C4 5°; O2-C3-C4-C5 -177°; C3-C4-C5-C6 67°; C4-C5-C6-C7 -151°; C3-N9-C10-C11 -176° | 0.00 |
| 2 | C1-O2-C3-C4 -19°; O2-C3-C4-C5 145°; C3-C4-C5-C6 -62°; C4-C5-C6-C7 160°; C3-N9-C10-C11 -166° | 1.74 |
| 3 | C1-O2-C3-C4 -4°; O2-C3-C4-C5 168°; C3-C4-C5-C6 -63°; C4-C5-C6-C7 150°; C3-N9-C10-C11 -97° | 4.05 |
| 4 | C1-O2-C3-C4 -3°; O2-C3-C4-C5 179°; C3-C4-C5-C6 179°; C4-C5-C6-C7 175°; C3-N9-C10-C11 -172° | 5.44 |

### O=CC1(/C=N/[C@@]2(F)CCC[C@@H](CCO)N2)CC1

| conformer | shape | energy above the lowest (kJ/mol) |
| --- | --- | --- |
| 1 | O1-C2-C3-C4 179°; C2-C3-C4-N5 0°; C4-N5-C6-F7 -4°; C10-C11-C12-C13 55°; C11-C12-C13-O14 63°; N5 on C6 equatorial; F7 on C6 axial; C12 on C11 equatorial; hydrogen bond O14-H···N15 2.04 Å | 0.00 |
| 2 | O1-C2-C3-C4 1°; C2-C3-C4-N5 -180°; C4-N5-C6-F7 158°; C10-C11-C12-C13 -163°; C11-C12-C13-O14 -63°; N5 on C6 equatorial; F7 on C6 axial; C12 on C11 equatorial; hydrogen bond N15-H···O14 2.12 Å | 3.51 |
| 3 | O1-C2-C3-C4 179°; C2-C3-C4-N5 -180°; C4-N5-C6-F7 157°; C10-C11-C12-C13 -171°; C11-C12-C13-O14 -67°; N5 on C6 equatorial; F7 on C6 axial; C12 on C11 equatorial; hydrogen bond N15-H···O14 2.16 Å | 6.66 |
| 4 | O1-C2-C3-C4 178°; C2-C3-C4-N5 -2°; C4-N5-C6-F7 -4°; C10-C11-C12-C13 -174°; C11-C12-C13-O14 177°; N5 on C6 equatorial; F7 on C6 axial; C12 on C11 equatorial | 11.84 |
| 5 | O1-C2-C3-C4 179°; C2-C3-C4-N5 1°; C4-N5-C6-F7 -2°; C10-C11-C12-C13 -172°; C11-C12-C13-O14 174°; N5 on C6 equatorial; F7 on C6 axial; C12 on C11 equatorial | 18.21 |

### O=CC1(/C=N/[C@@]2(F)CCC[C@H](CCO)N2)CC1

| conformer | shape | energy above the lowest (kJ/mol) |
| --- | --- | --- |
| 1 | O1-C2-C3-C4 -180°; C2-C3-C4-N5 2°; C4-N5-C6-F7 10°; C10-C11-C12-C13 179°; C11-C12-C13-O14 66°; N5 on C6 equatorial; F7 on C6 axial; C12 on C11 axial | 0.00 |
| 2 | O1-C2-C3-C4 -179°; C2-C3-C4-N5 -180°; C4-N5-C6-F7 0°; C10-C11-C12-C13 -56°; C11-C12-C13-O14 -66°; hydrogen bond O14-H···N15 2.04 Å | 11.56 |
| 3 | O1-C2-C3-C4 180°; C2-C3-C4-N5 -1°; C4-N5-C6-F7 -4°; C10-C11-C12-C13 165°; C11-C12-C13-O14 65°; hydrogen bond N15-H···O14 2.11 Å | 15.77 |
| 4 | O1-C2-C3-C4 179°; C2-C3-C4-N5 179°; C4-N5-C6-F7 148°; C10-C11-C12-C13 169°; C11-C12-C13-O14 66°; hydrogen bond O14-H···N15 2.08 Å | 18.96 |
| 5 | O1-C2-C3-C4 180°; C2-C3-C4-N5 -1°; C4-N5-C6-F7 0°; C10-C11-C12-C13 85°; C11-C12-C13-O14 -64° | 25.10 |

### O=CC1(/C=N\[C@@]2(F)CCC[C@H](CCO)N2)CC1

| conformer | shape | energy above the lowest (kJ/mol) |
| --- | --- | --- |
| 1 | O1-C2-C3-C4 -180°; C2-C3-C4-N5 -67°; C4-N5-C6-F7 20°; C10-C11-C12-C13 171°; C11-C12-C13-O14 66°; N5 on C6 axial; F7 on C6 equatorial; C12 on C11 equatorial; hydrogen bond O14-H···N15 1.95 Å | 0.00 |
| 2 | O1-C2-C3-C4 -179°; C2-C3-C4-N5 47°; C4-N5-C6-F7 18°; C10-C11-C12-C13 -47°; C11-C12-C13-O14 -57°; N5 on C6 axial; F7 on C6 equatorial; C12 on C11 equatorial; hydrogen bond N15-H···O14 2.16 Å | 8.74 |
| 3 | O1-C2-C3-C4 -176°; C2-C3-C4-N5 44°; C4-N5-C6-F7 20°; C10-C11-C12-C13 174°; C11-C12-C13-O14 -176°; N5 on C6 axial; F7 on C6 equatorial; C12 on C11 equatorial | 9.57 |
| 4 | O1-C2-C3-C4 -177°; C2-C3-C4-N5 -75°; C4-N5-C6-F7 25°; C10-C11-C12-C13 176°; C11-C12-C13-O14 -174°; N5 on C6 axial; F7 on C6 equatorial; C12 on C11 equatorial | 14.21 |
| 5 | O1-C2-C3-C4 -179°; C2-C3-C4-N5 67°; C4-N5-C6-F7 -16°; C10-C11-C12-C13 66°; C11-C12-C13-O14 173°; N5 on C6 axial; F7 on C6 equatorial; C12 on C11 equatorial | 15.04 |